Enthalpies of isomers (calculated, isolated molecules, 298.15 K, ±1.5 kJ/mol):

C4H3F3N2O:

| isomer | ΔH relative to the lowest isomer listed (kJ/mol) |
| --- | --- |
| N#C[C@H](CC(F)(F)F)N=O | 274 |
| Nc1cc(C(F)(F)F)on1 | 158 |
| Nc1cc(C(F)(F)F)no1 | 153 |
| C#CNC(=O)NC(F)(F)F | 138 |
| FC(F)(F)Oc1ccn[nH]1 | 96 |
| FC(F)(F)Oc1cc[nH]n1 | 84 |
| Oc1cc(C(F)(F)F)n[nH]1 | 79 |
| Oc1cc(C(F)(F)F)[nH]n1 | 70 |
| FC(F)(F)Oc1cnc[nH]1 | 50 |
| Nc1nc(C(F)(F)F)co1 | 34 |
| Oc1c[nH]c(C(F)(F)F)n1 | 23 |
| Oc1nc(C(F)(F)F)c[nH]1 | 0 |

C11H12O3S:

| isomer | ΔH relative to the lowest isomer listed (kJ/mol) |
| --- | --- |
| C=C[C@H](O/C=C/CC(=O)O)c1cccs1 | 1 |
| C=C[C@H](O/C=C\CC(=O)O)c1cccs1 | 0 |